Enthalpies of isomers (computed, isolated molecules, 298.15 K, ±0.4 kcal/mol):

**C14H21N5O5**

isomer: enthalpy above the lowest of these (kcal/mol)
- C[C@H](N[C@H]1OCCC[C@@H]1N(C)C)c1ncc([N+](=O)[O-])cc1[N+](=O)[O-]: 2.7
- C[C@H](N[C@@H]1OCCC[C@@H]1N(C)C)c1ncc([N+](=O)[O-])cc1[N+](=O)[O-]: 0.5
- C[C@H](N[C@@H]1OCCC[C@H]1N(C)C)c1ncc([N+](=O)[O-])cc1[N+](=O)[O-]: 0.2
- C[C@H](N[C@H]1OCCC[C@H]1N(C)C)c1ncc([N+](=O)[O-])cc1[N+](=O)[O-]: 0.0

**C9H8ClP**

- C#CC[P@H]c1ccc(Cl)cc1: 3.0
- C#C[P@H]Cc1ccc(Cl)cc1: 0.0